Conformers, calculated (gas phase, atoms numbered as in the SMILES, hydrogens last, ±0.4 kJ/mol)

COC(=O)[C@@]1(OC)C[C@H]1OCC(=O)N[C@@H]1C[C@H](C(N)=O)CCN1:

conformer: shape, energy above the lowest (kJ/mol)
1: C1-O2-C3-O4 -1°; O2-C3-C5-O6 18°; C3-C5-O6-C7 73°; C8-C9-O10-C11 160°; C9-O10-C11-C12 -141°; hydrogen bond N14-H···O4 2.09 Å; hydrogen bond N19-H···O13 1.92 Å, 0.00
2: C1-O2-C3-O4 -1°; O2-C3-C5-O6 -174°; C3-C5-O6-C7 72°; C8-C9-O10-C11 -172°; C9-O10-C11-C12 -72°; N14 on C15 equatorial; C18 on C17 equatorial; hydrogen bond N23-H···O4 2.16 Å, 3.86
3: C1-O2-C3-O4 1°; O2-C3-C5-O6 14°; C3-C5-O6-C7 -79°; C8-C9-O10-C11 164°; C9-O10-C11-C12 -145°; hydrogen bond N14-H···O4 2.14 Å; hydrogen bond N23-H···O20 2.28 Å, 18.50
4: C1-O2-C3-O4 -1°; O2-C3-C5-O6 13°; C3-C5-O6-C7 74°; C8-C9-O10-C11 -79°; C9-O10-C11-C12 104°; hydrogen bond N14-H···O4 2.03 Å, 20.83
5: C1-O2-C3-O4 1°; O2-C3-C5-O6 21°; C3-C5-O6-C7 -82°; C8-C9-O10-C11 -63°; C9-O10-C11-C12 -68°; N14 on C15 equatorial; C18 on C17 equatorial, 24.28

COc1ccc(CC(Cl)Cl)cc1:

1: C1-O2-C3-C4 179°; C5-C6-C7-C8 81°; C6-C7-C8-Cl9 -171°, 0.00
2: C1-O2-C3-C4 -180°; C5-C6-C7-C8 91°; C6-C7-C8-Cl9 63°, 3.27
3: C1-O2-C3-C4 0°; C5-C6-C7-C8 1°; C6-C7-C8-Cl9 62°, 14.77
4: C1-O2-C3-C4 180°; C5-C6-C7-C8 0°; C6-C7-C8-Cl9 63°, 15.92

CC(=O)[C@@H]1CC[C@H](CO)C1:

1: C1-C2-C4-C5 -69°; C6-C7-C8-O9 -53°; C7-C8-O9-H22 -45°; hydrogen bond O9-H···O3 1.98 Å, 0.00
2: C1-C2-C4-C5 -161°; C6-C7-C8-O9 -177°; C7-C8-O9-H22 169°, 8.02
3: C1-C2-C4-C5 -169°; C6-C7-C8-O9 -179°; C7-C8-O9-H22 -180°, 8.28
4: C1-C2-C4-C5 -86°; C6-C7-C8-O9 65°; C7-C8-O9-H22 -65°, 8.46
5: C1-C2-C4-C5 -169°; C6-C7-C8-O9 -63°; C7-C8-O9-H22 67°, 9.20